Conformers, calculated (gas phase, atoms numbered as in the SMILES, hydrogens last, ±0.1 kcal/mol)

CC(C)C#CC1CCCCC1

| conformer | shape | ΔE (kcal/mol) |
| --- | --- | --- |
| 1 | C5 on C6 equatorial | 0.00 |
| 2 | differs in other angles | 6.23 |
| 3 | differs in other angles | 6.23 |

Nc1ccc(-c2ncccc2C=O)cc1

| conformer | shape | ΔE (kcal/mol) |
| --- | --- | --- |
| 1 | H16-N1-C2-C3 158°; C4-C5-C6-N7 -39°; C10-C11-C12-O13 -19° | 0.00 |
| 2 | H16-N1-C2-C3 157°; C4-C5-C6-N7 38°; C10-C11-C12-O13 19° | 0.06 |
| 3 | H16-N1-C2-C3 -27°; C4-C5-C6-N7 -138°; C10-C11-C12-O13 -165° | 3.66 |